Computed bond dissociation enthalpy by substituent (isolated molecules, 298.15 K, ±3 kJ/mol)

| substituent | molecule | product | bond dissociation enthalpy (kJ/mol) |
| --- | --- | --- | --- |
| vinyl | C=CCCc1cccc(C(C)=O)c1 | C=C[CH]Cc1cccc(C(C)=O)c1 + [H] | 359.3 |
| phenyl | CC(=O)c1cccc(CCc2ccccc2)c1 | CC(=O)c1cccc(C[CH]c2ccccc2)c1 + [H] | 378.4 |
| formyl | CC(=O)c1cccc(CCC=O)c1 | CC(=O)c1cccc(C[CH]C=O)c1 + [H] | 379.4 |
| dimethylamino | CC(=O)c1cccc(CCN(C)C)c1 | CC(=O)c1cccc(C[CH]N(C)C)c1 + [H] | 382.4 |
| cyano | CC(=O)c1cccc(CCC#N)c1 | CC(=O)c1cccc(C[CH]C#N)c1 + [H] | 392.2 |
| acetamido | CC(=O)NCCc1cccc(C(C)=O)c1 | CC(=O)N[CH]Cc1cccc(C(C)=O)c1 + [H] | 394.4 |
| carbamoyl | CC(=O)c1cccc(CCC(N)=O)c1 | CC(=O)c1cccc(C[CH]C(N)=O)c1 + [H] | 396.1 |
| methoxy | COCCc1cccc(C(C)=O)c1 | CO[CH]Cc1cccc(C(C)=O)c1 + [H] | 397.9 |
| nitro | CC(=O)c1cccc(CC[N+](=O)[O-])c1 | CC(=O)c1cccc(C[CH][N+](=O)[O-])c1 + [H] | 406.5 |
| cyclopropyl | CC(=O)c1cccc(CCC2CC2)c1 | CC(=O)c1cccc(C[CH]C2CC2)c1 + [H] | 407.1 |
| benzyl | CC(=O)c1cccc(CCCc2ccccc2)c1 | CC(=O)c1cccc(C[CH]Cc2ccccc2)c1 + [H] | 412.0 |
| methyl | CCCc1cccc(C(C)=O)c1 | C[CH]Cc1cccc(C(C)=O)c1 + [H] | 414.4 |
| acetoxy | CC(=O)OCCc1cccc(C(C)=O)c1 | CC(=O)O[CH]Cc1cccc(C(C)=O)c1 + [H] | 414.5 |
| bromo | CC(=O)c1cccc(CCBr)c1 | CC(=O)c1cccc(C[CH]Br)c1 + [H] | 414.6 |
| aminomethyl | CC(=O)c1cccc(CCCN)c1 | CC(=O)c1cccc(C[CH]CN)c1 + [H] | 416.0 |
| tert-butyl | CC(=O)c1cccc(CCC(C)(C)C)c1 | CC(=O)c1cccc(C[CH]C(C)(C)C)c1 + [H] | 417.3 |
| fluoro | CC(=O)c1cccc(CCF)c1 | CC(=O)c1cccc(C[CH]F)c1 + [H] | 417.5 |
| hydroxymethyl | CC(=O)c1cccc(CCCO)c1 | CC(=O)c1cccc(C[CH]CO)c1 + [H] | 420.5 |
| H | CCc1cccc(C(C)=O)c1 | [CH2]Cc1cccc(C(C)=O)c1 + [H] | 425.6 |
| trifluoromethyl | CC(=O)c1cccc(CCC(F)(F)F)c1 | CC(=O)c1cccc(C[CH]C(F)(F)F)c1 + [H] | 430.1 |